**Computed conformers of C=C[C@H](CCO)N/C=C/Oc1ccccc1 (gas phase, atoms numbered as in the SMILES, hydrogens last, ±0.4 kJ/mol)**

| conformer | shape | ΔE (kJ/mol) |
| --- | --- | --- |
| 1 | C1-C2-C3-C4 -127°; C2-C3-C4-C5 174°; C3-C4-C5-O6 71°; C4-C5-O6-H25 -50°; C2-C3-N7-C8 -67° | 0.00 |
| 2 | C1-C2-C3-C4 -106°; C2-C3-C4-C5 174°; C3-C4-C5-O6 75°; C4-C5-O6-H25 -178°; C2-C3-N7-C8 -77°; hydrogen bond N7-H···O6 2.05 Å | 0.15 |
| 3 | C1-C2-C3-C4 -101°; C2-C3-C4-C5 178°; C3-C4-C5-O6 74°; C4-C5-O6-H25 71°; C2-C3-N7-C8 -76°; hydrogen bond N7-H···O6 2.04 Å | 3.60 |
| 4 | C1-C2-C3-C4 -114°; C2-C3-C4-C5 53°; C3-C4-C5-O6 57°; C4-C5-O6-H25 -80°; C2-C3-N7-C8 -79° | 5.86 |
| 5 | C1-C2-C3-C4 -120°; C2-C3-C4-C5 64°; C3-C4-C5-O6 -76°; C4-C5-O6-H25 64°; C2-C3-N7-C8 -67° | 8.49 |